Conformers, computed (isolated molecules, atoms numbered as in the SMILES, hydrogens last, ±0.4 kJ/mol)

FC(F)c1cc(OC(F)(F)F)no1:

| conformer | shape | relative energy (kJ/mol) |
| --- | --- | --- |
| 1 | F1-C2-C4-C5 108°; C5-C6-O7-C8 8°; C6-O7-C8-F9 57° | 0.00 |
| 2 | F1-C2-C4-C5 58°; C5-C6-O7-C8 -178°; C6-O7-C8-F9 61° | 0.54 |

15
FC(F)c1cc(OC(F)(F)F)no1 conformer 1, 0.00 kJ/mol
F 3.4426 -0.8298 -0.1099
C 2.3130 -1.4667 0.2744
F 1.9603 -2.3199 -0.7109
C 1.2100 -0.4813 0.4695
C 0.0950 -0.2071 -0.2435
C -0.4876 0.8352 0.5259
O -1.6290 1.5467 0.3234
C -2.4564 1.1409 -0.6721
F -2.8424 -0.1218 -0.5159
F -3.5114 1.9204 -0.6423
F -1.8811 1.2369 -1.8679
N 0.2029 1.1482 1.5873
O 1.2996 0.2994 1.5536
H 2.5323 -2.0332 1.1778
H -0.2478 -0.6680 -1.1494

15
FC(F)c1cc(OC(F)(F)F)no1 conformer 2, 0.54 kJ/mol
F 1.5970 1.5294 -2.8390
C 1.6728 0.2552 -2.3906
F 1.1788 -0.5413 -3.3665
C 0.8632 0.1024 -1.1471
C -0.4403 0.3025 -0.8541
C -0.4861 -0.0426 0.5184
O -1.6323 0.0117 1.2391
C -1.5968 -0.3056 2.5707
F -0.7954 0.4973 3.2490
F -1.2164 -1.5547 2.7725
F -2.8281 -0.1563 3.0146
N 0.6662 -0.4129 1.0061
O 1.5407 -0.3202 -0.0670
H 2.7165 -0.0001 -2.2181
H -1.2398 0.6352 -1.4879

O=C(Nc1ncc(O[C@@H]2CCNC2)[nH]1)[C@@H]1CCOC[C@@H]1B(O)O:

| conformer | shape | relative energy (kJ/mol) |
| --- | --- | --- |
| 1 | O1-C2-N3-C4 2°; C2-N3-C4-N5 177°; C6-C7-O8-C9 -2°; C7-O8-C9-C10 -174°; O1-C2-C15-C16 48°; C2 on C15 equatorial; B21 on C20 axial; hydrogen bond N14-H···O1 2.08 Å; hydrogen bond O23-H···O1 1.77 Å | 0.00 |
| 2 | O1-C2-N3-C4 -3°; C2-N3-C4-N5 179°; C6-C7-O8-C9 3°; C7-O8-C9-C10 -172°; O1-C2-C15-C16 -168°; C2 on C15 equatorial; B21 on C20 axial; hydrogen bond N14-H···O1 2.06 Å; hydrogen bond O22-H···O18 1.98 Å | 4.73 |
| 3 | O1-C2-N3-C4 4°; C2-N3-C4-N5 176°; C6-C7-O8-C9 4°; C7-O8-C9-C10 -171°; O1-C2-C15-C16 -176°; C2 on C15 equatorial; B21 on C20 axial; hydrogen bond N14-H···O1 2.07 Å | 16.33 |

O=C(Nc1ncc(O[C@@H]2CCNC2)[nH]1)[C@H]1CCOC[C@@H]1B(O)O:

| conformer | shape | relative energy (kJ/mol) |
| --- | --- | --- |
| 1 | O1-C2-N3-C4 -4°; C2-N3-C4-N5 -175°; C6-C7-O8-C9 2°; C7-O8-C9-C10 -170°; O1-C2-C15-C16 -26°; C2 on C15 equatorial; B21 on C20 equatorial; hydrogen bond N3-H···O23 2.14 Å; hydrogen bond N14-H···O1 2.06 Å | 0.00 |
| 2 | O1-C2-N3-C4 -4°; C2-N3-C4-N5 -176°; C6-C7-O8-C9 -1°; C7-O8-C9-C10 -170°; O1-C2-C15-C16 -27°; C2 on C15 equatorial; B21 on C20 equatorial; hydrogen bond N3-H···O23 2.17 Å; hydrogen bond N14-H···O1 2.06 Å | 10.44 |
| 3 | O1-C2-N3-C4 1°; C2-N3-C4-N5 179°; C6-C7-O8-C9 -1°; C7-O8-C9-C10 -77°; O1-C2-C15-C16 -167°; C2 on C15 equatorial; B21 on C20 equatorial; hydrogen bond N14-H···O1 2.07 Å | 13.01 |
| 4 | O1-C2-N3-C4 1°; C2-N3-C4-N5 -179°; C6-C7-O8-C9 -107°; C7-O8-C9-C10 -177°; O1-C2-C15-C16 -115°; C2 on C15 axial; B21 on C20 axial; hydrogen bond N14-H···O1 2.06 Å | 33.36 |
| 5 | O1-C2-N3-C4 4°; C2-N3-C4-N5 174°; C6-C7-O8-C9 -2°; C7-O8-C9-C10 -174°; O1-C2-C15-C16 69°; hydrogen bond N3-H···O22 2.26 Å; hydrogen bond N14-H···O1 2.04 Å | 44.76 |

O=C(Nc1ncc(O[C@@H]2CCNC2)[nH]1)[C@H]1CCOC[C@H]1B(O)O:

| conformer | shape | relative energy (kJ/mol) |
| --- | --- | --- |
| 1 | O1-C2-N3-C4 -6°; C2-N3-C4-N5 -173°; C6-C7-O8-C9 7°; C7-O8-C9-C10 -174°; O1-C2-C15-C16 52°; C2 on C15 equatorial; B21 on C20 axial; hydrogen bond N3-H···O22 1.99 Å; hydrogen bond N14-H···O1 2.04 Å; hydrogen bond O23-H···O18 1.93 Å | 0.00 |
| 2 | O1-C2-N3-C4 4°; C2-N3-C4-N5 178°; C6-C7-O8-C9 -4°; C7-O8-C9-C10 -74°; O1-C2-C15-C16 166°; C2 on C15 equatorial; B21 on C20 axial; hydrogen bond N14-H···O1 2.05 Å; hydrogen bond O22-H···O18 1.98 Å | 6.19 |
| 3 | O1-C2-N3-C4 26°; C2-N3-C4-N5 162°; C6-C7-O8-C9 -88°; C7-O8-C9-C10 66°; O1-C2-C15-C16 -168°; C2 on C15 equatorial; B21 on C20 axial; hydrogen bond N14-H···O1 1.99 Å; hydrogen bond O22-H···N12 2.03 Å | 16.97 |
| 4 | O1-C2-N3-C4 -24°; C2-N3-C4-N5 -155°; C6-C7-O8-C9 108°; C7-O8-C9-C10 79°; O1-C2-C15-C16 -85°; C2 on C15 axial; B21 on C20 equatorial; hydrogen bond N14-H···O1 2.00 Å; hydrogen bond O22-H···N12 2.23 Å | 25.59 |
| 5 | O1-C2-N3-C4 1°; C2-N3-C4-N5 179°; C6-C7-O8-C9 -110°; C7-O8-C9-C10 -178°; O1-C2-C15-C16 -169°; C2 on C15 axial; B21 on C20 equatorial; hydrogen bond N14-H···O1 2.07 Å; hydrogen bond O22-H···O1 1.72 Å | 31.14 |

CC(=O)[C@@H](C)CN(C)C:

| conformer | shape | relative energy (kJ/mol) |
| --- | --- | --- |
| 1 | C1-C2-C4-C5 131°; C2-C4-C6-N7 59°; C4-C6-N7-C8 -162° | 0.00 |
| 2 | C1-C2-C4-C5 -74°; C2-C4-C6-N7 49°; C4-C6-N7-C8 65° | 0.28 |
| 3 | C1-C2-C4-C5 66°; C2-C4-C6-N7 -179°; C4-C6-N7-C8 169° | 5.08 |
| 4 | C1-C2-C4-C5 146°; C2-C4-C6-N7 178°; C4-C6-N7-C8 169° | 5.26 |
| 5 | C1-C2-C4-C5 94°; C2-C4-C6-N7 84°; C4-C6-N7-C8 -67° | 6.26 |

C=CC(=O)CC(=O)[SiH3]:

| conformer | shape | relative energy (kJ/mol) |
| --- | --- | --- |
| 1 | C1-C2-C3-O4 178°; C2-C3-C5-C6 -169°; C3-C5-C6-O7 133° | 0.00 |
| 2 | C1-C2-C3-O4 -1°; C2-C3-C5-C6 168°; C3-C5-C6-O7 -136° | 2.00 |
| 3 | C1-C2-C3-O4 -168°; C2-C3-C5-C6 -90°; C3-C5-C6-O7 112° | 2.29 |

16
C=CC(=O)CC(=O)[SiH3] conformer 1, 0.00 kJ/mol
C -2.8377 0.7748 0.1081
C -2.0741 0.0838 -0.7420
C -0.6161 -0.0958 -0.5868
O 0.0016 -0.7749 -1.3887
C 0.0989 0.5521 0.5778
C 1.6104 0.4722 0.4290
O 2.2843 1.4662 0.6241
Si 2.4935 -1.1623 -0.0620
H -2.4232 1.2677 0.9758
H -3.9030 0.8623 -0.0454
H -2.4941 -0.4093 -1.6086
H -0.1853 0.0165 1.4899
H -0.1924 1.5948 0.7018
H 2.8794 -1.0997 -1.4780
H 1.6534 -2.3383 0.2246
H 3.7041 -1.2102 0.7805

16
C=CC(=O)CC(=O)[SiH3] conformer 2, 2.00 kJ/mol
C 3.0183 0.6680 0.3850
C 1.8699 1.0415 -0.1818
C 0.6531 0.1992 -0.0617
O 0.6556 -0.8632 0.5319
C -0.6071 0.7278 -0.7033
C -1.7121 -0.3122 -0.7741
O -2.3550 -0.4340 -1.8004
Si -2.1236 -1.4590 0.7135
H 3.9094 1.2720 0.3058
H 3.0690 -0.2600 0.9375
H 1.7885 1.9640 -0.7414
H -0.9586 1.5674 -0.0923
H -0.4055 1.1197 -1.7014
H -3.5919 -1.6030 0.6862
H -1.4955 -2.7703 0.5015
H -1.7145 -0.8578 1.9948

16
C=CC(=O)CC(=O)[SiH3] conformer 3, 2.29 kJ/mol
C -1.5848 -1.6154 -1.1827
C -1.5588 -1.3599 0.1287
C -0.9807 -0.1367 0.7201
O -0.7871 -0.0609 1.9190
C -0.5416 0.9960 -0.1903
C 0.9232 0.7707 -0.5545
O 1.2368 0.4893 -1.6947
Si 2.2820 0.8635 0.8092
H -1.9721 -2.5522 -1.5556
H -1.1997 -0.9162 -1.9114
H -1.9144 -2.0809 0.8528
H -0.6281 1.9149 0.3882
H -1.1261 1.0607 -1.1042
H 1.9186 1.8629 1.8280
H 3.5299 1.2344 0.1250
H 2.4028 -0.4701 1.4225